**Acidities, computed (isolated molecules, 298.15 K, from a machine-learned potential, ±1.8 kJ/mol)**

CS(=O)C=C=CO

ion formed: atom | deprotonation enthalpy (kJ/mol)
- CS(=O)C=C=C[O-]: O | 1401.1
- [CH2-]S(=O)C=C=CO: C | 1534.6

Oc1nc(F)c[nH]1

- [O-]c1nc(F)c[nH]1: O | 1414.1
- Oc1nc(F)c[n-]1: N | 1431.2

CCC(C)(Oc1cc(S(C)(=O)=O)cc2snnc12)C(=O)OC(C)=O

- [CH2-]C(=O)OC(=O)C(C)(CC)Oc1cc(S(C)(=O)=O)cc2snnc12: C | 1419.7
- [CH2-]S(=O)(=O)c1cc(OC(C)(CC)C(=O)OC(C)=O)c2nnsc2c1: C | 1466.4